Conformers, calculated (isolated molecules, atoms numbered as in the SMILES, hydrogens last, from a machine-learned potential, ±0.4 kJ/mol):

c1cc(/N=N/[C@@H]2CCCC[C@@H]3CNCC[C@H]3C2)ns1:

conformer: shape, energy above the lowest (kJ/mol)
1: C2-C3-N4-N5 -1°; N4-N5-C6-C7 -129°; C10 on C11 equatorial; C17 on C16 equatorial, 0.00
2: C2-C3-N4-N5 -1°; N4-N5-C6-C7 -132°; C10 on C11 equatorial; C17 on C16 equatorial, 1.64
3: C2-C3-N4-N5 -1°; N4-N5-C6-C7 108°; C10 on C11 equatorial; C17 on C16 equatorial, 4.25
4: C2-C3-N4-N5 0°; N4-N5-C6-C7 -109°; C10 on C11 equatorial; C17 on C16 equatorial, 7.11
5: C2-C3-N4-N5 152°; N4-N5-C6-C7 -129°; C10 on C11 equatorial; C17 on C16 equatorial, 10.33

c1cc(/N=N/[C@@H]2CCCC[C@H]3CNCC[C@@H]3C2)ns1:

1: C2-C3-N4-N5 -1°; N4-N5-C6-C7 -124°; C10 on C11 equatorial; C17 on C16 equatorial, 0.00
2: C2-C3-N4-N5 0°; N4-N5-C6-C7 -128°; C10 on C11 equatorial; C17 on C16 equatorial, 2.24
3: C2-C3-N4-N5 -3°; N4-N5-C6-C7 120°; C10 on C11 equatorial; C17 on C16 equatorial, 5.86
4: C2-C3-N4-N5 -157°; N4-N5-C6-C7 -130°; C10 on C11 equatorial; C17 on C16 equatorial, 10.28

c1cc(/N=N/[C@@H]2CCCC[C@H]3CNCC[C@H]3C2)ns1:

1: C2-C3-N4-N5 2°; N4-N5-C6-C7 -108°; C10 on C11 equatorial; C17 on C16 axial, 0.00
2: C2-C3-N4-N5 0°; N4-N5-C6-C7 120°; C10 on C11 equatorial; C17 on C16 axial, 3.77
3: C2-C3-N4-N5 3°; N4-N5-C6-C7 -122°; C10 on C11 axial; C17 on C16 equatorial, 6.33
4: C2-C3-N4-N5 -152°; N4-N5-C6-C7 -113°; C10 on C11 equatorial; C17 on C16 axial, 7.10

C[C@@H]1[C@@H]2CCC[C@@H]2C[C@@H]1O[C@H]1CC[C@H]2COCN[C@H]21:

1: C8-C9-O10-C11 149°; C9-O10-C11-C12 68°; C13 on C14 axial; C11 on C19 equatorial, 0.00
2: C8-C9-O10-C11 168°; C9-O10-C11-C12 165°; C13 on C14 axial; C11 on C19 equatorial, 0.11
3: C8-C9-O10-C11 91°; C9-O10-C11-C12 166°; C13 on C14 axial; C11 on C19 equatorial, 1.33
4: C8-C9-O10-C11 77°; C9-O10-C11-C12 111°, 4.15